Vibrations (computed, gas phase, harmonic)

NC/C=C/C=C\C=C\CF, C8H12FN

Harmonic vibrations (cm^-1): 42, 57, 74, 110, 153, 175, 192, 223, 264, 296, 325, 423, 450, 515, 618, 659, 751, 823, 856, 866, 939, 963, 977, 999, 1006, 1019, 1028, 1063, 1125, 1135, 1167, 1194, 1244, 1262, 1284, 1309, 1321, 1333, 1355, 1405, 1431, 1455, 1503, 1514, 1630, 1658, 1699, 1700, 2973, 3043, 3053, 3108, 3143, 3148, 3159, 3164, 3171, 3194, 3506, 3597
Zero-point energy: 117.0 kcal/mol
Entropy at 298.15 K (vibrations below 60 cm^-1 counted as 60): 446.8 J/(mol K)
Rotational constants (GHz): 2.595, 0.398, 0.352

N#CN1[C@H]2[C@H](OCC(F)(F)F)O[C@H](CO)C[C@]21OC(F)(F)F, C10H10F6N2O4

Harmonic vibrations (cm^-1): 22, 30, 37, 44, 64, 77, 87, 101, 106, 133, 156, 172, 193, 238, 248, 276, 304, 324, 341, 362, 369, 399, 405, 460, 480, 500, 531, 536, 548, 553, 570, 604, 626, 636, 673, 680, 692, 727, 803, 814, 850, 888, 904, 921, 945, 971, 985, 1026, 1067, 1082, 1101, 1114, 1131, 1147, 1164, 1188, 1208, 1214, 1226, 1237, 1245, 1258, 1291, 1299, 1316, 1319, 1342, 1346, 1368, 1387, 1418, 1421, 1425, 1435, 1441, 1470, 1491, 1499, 1505, 2274, 2996, 3036, 3048, 3062, 3086, 3113, 3125, 3151, 3202, 3825
Zero-point energy: 137.9 kcal/mol
Entropy at 298.15 K (vibrations below 60 cm^-1 counted as 60): 618.4 J/(mol K)
Rotational constants (GHz): 0.463, 0.150, 0.136

N#CN1[C@H]2[C@H](OCC(F)(F)F)O[C@@H](CO)C[C@]21OC(F)(F)F, C10H10F6N2O4

Harmonic vibrations (cm^-1): 8, 24, 32, 35, 44, 81, 91, 101, 110, 125, 165, 174, 219, 246, 247, 280, 298, 323, 346, 351, 364, 426, 429, 449, 466, 492, 506, 540, 554, 571, 599, 627, 633, 649, 662, 688, 717, 732, 807, 844, 861, 880, 884, 931, 944, 966, 994, 1022, 1044, 1072, 1104, 1124, 1131, 1143, 1162, 1188, 1202, 1207, 1217, 1233, 1249, 1254, 1273, 1312, 1314, 1324, 1330, 1337, 1376, 1379, 1395, 1408, 1422, 1439, 1451, 1471, 1496, 1505, 1508, 2282, 3029, 3040, 3052, 3056, 3071, 3104, 3116, 3138, 3216, 3799
Zero-point energy: 138.0 kcal/mol
Entropy at 298.15 K (vibrations below 60 cm^-1 counted as 60): 614.7 J/(mol K)
Rotational constants (GHz): 0.326, 0.222, 0.166

NC(N)C(=O)NCc1ccncc1, C8H12N4O

Harmonic vibrations (cm^-1): 14, 39, 46, 81, 166, 195, 265, 273, 297, 306, 358, 383, 408, 483, 487, 527, 569, 630, 667, 678, 753, 771, 811, 842, 856, 892, 894, 901, 981, 1006, 1008, 1017, 1057, 1093, 1100, 1112, 1146, 1198, 1237, 1245, 1248, 1251, 1261, 1306, 1365, 1376, 1397, 1443, 1447, 1478, 1532, 1568, 1613, 1639, 1649, 1668, 1742, 2997, 3063, 3116, 3169, 3176, 3189, 3201, 3498, 3502, 3592, 3596, 3597
Zero-point energy: 130.8 kcal/mol
Entropy at 298.15 K (vibrations below 60 cm^-1 counted as 60): 460.6 J/(mol K)
Rotational constants (GHz): 1.740, 0.393, 0.377

C=C(C)NC(=O)NOC(C)=O, C6H10N2O3

Harmonic vibrations (cm^-1): 23, 29, 46, 85, 97, 108, 196, 196, 291, 322, 367, 408, 444, 493, 537, 548, 596, 604, 692, 711, 758, 822, 891, 900, 925, 967, 1010, 1033, 1070, 1076, 1080, 1092, 1250, 1286, 1335, 1408, 1416, 1443, 1452, 1481, 1488, 1491, 1501, 1584, 1715, 1793, 1825, 3031, 3068, 3090, 3147, 3153, 3181, 3185, 3295, 3483, 3641
Zero-point energy: 104.6 kcal/mol
Entropy at 298.15 K (vibrations below 60 cm^-1 counted as 60): 462.7 J/(mol K)
Rotational constants (GHz): 1.931, 0.620, 0.506

Cc1ccc([C@H]2C[C@H]2/C=C\[Si](C)(C)C)cc1, C15H22Si

Harmonic vibrations (cm^-1): 12, 22, 26, 38, 61, 82, 118, 136, 148, 159, 167, 174, 190, 210, 219, 234, 277, 286, 338, 355, 414, 436, 470, 483, 554, 584, 606, 651, 676, 688, 691, 700, 705, 727, 752, 776, 780, 814, 837, 842, 854, 859, 862, 867, 886, 920, 963, 985, 996, 1010, 1014, 1040, 1064, 1065, 1075, 1127, 1129, 1134, 1191, 1201, 1238, 1246, 1271, 1286, 1288, 1294, 1316, 1337, 1346, 1402, 1417, 1425, 1437, 1457, 1460, 1461, 1469, 1471, 1478, 1494, 1496, 1502, 1558, 1618, 1648, 1666, 3025, 3026, 3027, 3038, 3103, 3106, 3106, 3108, 3110, 3110, 3112, 3115, 3126, 3131, 3142, 3144, 3164, 3168, 3180, 3181, 3187, 3234
Zero-point energy: 203.6 kcal/mol
Entropy at 298.15 K (vibrations below 60 cm^-1 counted as 60): 593.7 J/(mol K)
Rotational constants (GHz): 0.917, 0.216, 0.193